Bond strengths (computed, isolated molecules, 298.15 K, some bonds left out, machine-learned potential, ±2 kJ/mol):

COC1CN(Cc2ccccc2)CCO1:

{"bond": "C-N", "radicals_formed": "COC1C[N]CCO1 + [CH2]c1ccccc1", "bond_dissociation_enthalpy_kj_per_mol": 290}
{"bond": "C-O", "radicals_formed": "[CH3] + [O]C1CN(Cc2ccccc2)CCO1", "bond_dissociation_enthalpy_kj_per_mol": 351}
{"bond": "C-H", "radicals_formed": "COC1CN([CH]c2ccccc2)CCO1 + [H]", "bond_dissociation_enthalpy_kj_per_mol": 352}
{"bond": "C-O", "radicals_formed": "C[O] + [CH]1CN(Cc2ccccc2)CCO1", "bond_dissociation_enthalpy_kj_per_mol": 377}
{"bond": "C-H", "radicals_formed": "COC1[CH]N(Cc2ccccc2)CCO1 + [H]", "bond_dissociation_enthalpy_kj_per_mol": 386}
{"bond": "C-H", "radicals_formed": "COC1CN(Cc2ccccc2)[CH]CO1 + [H]", "bond_dissociation_enthalpy_kj_per_mol": 389}
{"bond": "C-H", "radicals_formed": "CO[C]1CN(Cc2ccccc2)CCO1 + [H]", "bond_dissociation_enthalpy_kj_per_mol": 399}
{"bond": "C-C", "radicals_formed": "[CH2]N1CCOC(OC)C1 + [c]1ccccc1", "bond_dissociation_enthalpy_kj_per_mol": 401}
{"bond": "C-H", "radicals_formed": "[CH2]OC1CN(Cc2ccccc2)CCO1 + [H]", "bond_dissociation_enthalpy_kj_per_mol": 405}
{"bond": "C-H", "radicals_formed": "COC1CN(Cc2ccccc2)C[CH]O1 + [H]", "bond_dissociation_enthalpy_kj_per_mol": 406}
{"bond": "C-H", "radicals_formed": "COC1CN(Cc2c[c]ccc2)CCO1 + [H]", "bond_dissociation_enthalpy_kj_per_mol": 470}
{"bond": "C-H", "radicals_formed": "COC1CN(Cc2[c]cccc2)CCO1 + [H]", "bond_dissociation_enthalpy_kj_per_mol": 471}
{"bond": "C-H", "radicals_formed": "COC1CN(Cc2cc[c]cc2)CCO1 + [H]", "bond_dissociation_enthalpy_kj_per_mol": 472}

COC1CN(F)CCO1:

{"bond": "F-N", "radicals_formed": "COC1C[N]CCO1 + [F]", "bond_dissociation_enthalpy_kj_per_mol": 295}
{"bond": "C-O", "radicals_formed": "[CH3] + [O]C1CN(F)CCO1", "bond_dissociation_enthalpy_kj_per_mol": 345}
{"bond": "C-O", "radicals_formed": "C[O] + FN1C[CH]OCC1", "bond_dissociation_enthalpy_kj_per_mol": 375}
{"bond": "C-H", "radicals_formed": "CO[C]1CN(F)CCO1 + [H]", "bond_dissociation_enthalpy_kj_per_mol": 399}
{"bond": "C-H", "radicals_formed": "[CH2]OC1CN(F)CCO1 + [H]", "bond_dissociation_enthalpy_kj_per_mol": 407}
{"bond": "C-H", "radicals_formed": "COC1CN(F)C[CH]O1 + [H]", "bond_dissociation_enthalpy_kj_per_mol": 409}